# Computed reaction enthalpies from bond strengths (isolated molecules, 298.15 K, bond dissociation enthalpies in kcal/mol, from a machine-learned potential, ±0.6 kcal/mol)

CC(CN)OC(=O)CC1CO1 + chlorine, ClCl → NCCl + CC(Cl)OC(=O)CC1CO1
Broken: C-C in CC(CN)OC(=O)CC1CO1 83.0, Cl-Cl in chlorine, ClCl 57.8
Formed: C-Cl in NCCl 81.9, C-Cl in CC(Cl)OC(=O)CC1CO1 83.4
ΔH = 140.8 - 165.3 = -24.5 kcal/mol

CC(C)(C)C1CC(=O)N(C(=O)O)C1 + ammonia, N → CC(C)(C)C1CC(=O)N(C(N)=O)C1 + water, O
Broken: C-O in CC(C)(C)C1CC(=O)N(C(=O)O)C1 114.0, N-H in ammonia, N 107.2
Formed: C-N in CC(C)(C)C1CC(=O)N(C(N)=O)C1 105.4, O-H in water, O 118.6
ΔH = 221.2 - 224.0 = -2.8 kcal/mol

CCCC(=O)N(C)CCc1ccccc1 + chlorine, ClCl → hydrogen chloride, Cl + CCCC(=O)N(C)CCc1ccc(Cl)cc1
Broken: H-C in CCCC(=O)N(C)CCc1ccccc1 112.8, Cl-Cl in chlorine, ClCl 57.8
Formed: H-Cl in hydrogen chloride, Cl 103.0, C-Cl in CCCC(=O)N(C)CCc1ccc(Cl)cc1 97.1
ΔH = 170.6 - 200.1 = -29.5 kcal/mol